## Computed bond lengths and angles (isolated molecules, atoms numbered as in the SMILES, hydrogens last)

### N#Cc1ccc(CO[N+](=O)[O-])cc1

{"bond": "N1#C2", "length_angstrom": 1.158}
{"bond": "C2-C3", "length_angstrom": 1.435}
{"bond": "C3:C4", "length_angstrom": 1.397}
{"bond": "C4:C5", "length_angstrom": 1.386}
{"bond": "C5:C6", "length_angstrom": 1.395}
{"bond": "C6-C7", "length_angstrom": 1.501}
{"bond": "C7-O8", "length_angstrom": 1.440}
{"bond": "O8-N9", "length_angstrom": 1.411}
{"bond": "N9=O10", "length_angstrom": 1.195}
{"bond": "N9-O11", "length_angstrom": 1.205}
{"bond": "C6:C12", "length_angstrom": 1.391}
{"bond": "C12:C13", "length_angstrom": 1.388}
{"bond": "C13:C3", "length_angstrom": 1.395}

{"angle": "N1-C2-C3", "value_degrees": 179.8}
{"angle": "C2-C3-C4", "value_degrees": 119.8}
{"angle": "C2-C3-C13", "value_degrees": 119.8}
{"angle": "C4-C3-C13", "value_degrees": 120.4}
{"angle": "C3-C4-C5", "value_degrees": 119.5}
{"angle": "C4-C5-C6", "value_degrees": 120.4}
{"angle": "C5-C6-C7", "value_degrees": 119.8}
{"angle": "C5-C6-C12", "value_degrees": 119.7}
{"angle": "C7-C6-C12", "value_degrees": 120.5}
{"angle": "C6-C7-O8", "value_degrees": 112.3}
{"angle": "C7-O8-N9", "value_degrees": 112.9}
{"angle": "O8-N9-O10", "value_degrees": 112.7}
{"angle": "O8-N9-O11", "value_degrees": 117.4}
{"angle": "O10-N9-O11", "value_degrees": 130.0}

### Clc1nncc2ncccc12

{"bond": "Cl1-C2", "length_angstrom": 1.728}
{"bond": "C2:N3", "length_angstrom": 1.297}
{"bond": "N3:N4", "length_angstrom": 1.370}
{"bond": "N4:C5", "length_angstrom": 1.305}
{"bond": "C5:C6", "length_angstrom": 1.422}
{"bond": "C6:N7", "length_angstrom": 1.355}
{"bond": "N7:C8", "length_angstrom": 1.317}
{"bond": "C8:C9", "length_angstrom": 1.413}
{"bond": "C9:C10", "length_angstrom": 1.371}
{"bond": "C10:C11", "length_angstrom": 1.408}
{"bond": "C11:C2", "length_angstrom": 1.425}
{"bond": "C11:C6", "length_angstrom": 1.401}

{"angle": "Cl1-C2-N3", "value_degrees": 116.0}
{"angle": "Cl1-C2-C11", "value_degrees": 118.6}
{"angle": "N3-C2-C11", "value_degrees": 125.4}
{"angle": "C2-N3-N4", "value_degrees": 119.3}
{"angle": "N3-N4-C5", "value_degrees": 119.4}
{"angle": "N4-C5-C6", "value_degrees": 124.1}
{"angle": "C5-C6-N7", "value_degrees": 119.4}
{"angle": "C5-C6-C11", "value_degrees": 117.0}
{"angle": "N7-C6-C11", "value_degrees": 123.6}
{"angle": "C6-N7-C8", "value_degrees": 116.4}
{"angle": "N7-C8-C9", "value_degrees": 124.3}
{"angle": "C8-C9-C10", "value_degrees": 119.4}
{"angle": "C9-C10-C11", "value_degrees": 117.6}
{"angle": "C10-C11-C2", "value_degrees": 126.4}

### Cl[C@@]12CCCCC[C@@H]1CCC2

{"bond": "Cl1-C2", "length_angstrom": 1.827}
{"bond": "C2-C3", "length_angstrom": 1.521}
{"bond": "C3-C4", "length_angstrom": 1.527}
{"bond": "C4-C5", "length_angstrom": 1.524}
{"bond": "C5-C6", "length_angstrom": 1.523}
{"bond": "C6-C7", "length_angstrom": 1.528}
{"bond": "C7-C8", "length_angstrom": 1.527}
{"bond": "C8-C9", "length_angstrom": 1.546}
{"bond": "C9-C10", "length_angstrom": 1.527}
{"bond": "C10-C11", "length_angstrom": 1.522}
{"bond": "C8-C2", "length_angstrom": 1.558}
{"bond": "C11-C2", "length_angstrom": 1.529}

{"angle": "Cl1-C2-C3", "value_degrees": 107.1}
{"angle": "Cl1-C2-C8", "value_degrees": 107.6}
{"angle": "Cl1-C2-C11", "value_degrees": 106.5}
{"angle": "C3-C2-C8", "value_degrees": 118.2}
{"angle": "C3-C2-C11", "value_degrees": 112.1}
{"angle": "C8-C2-C11", "value_degrees": 104.8}
{"angle": "C2-C3-C4", "value_degrees": 116.9}
{"angle": "C3-C4-C5", "value_degrees": 113.9}
{"angle": "C4-C5-C6", "value_degrees": 115.0}
{"angle": "C5-C6-C7", "value_degrees": 115.0}
{"angle": "C6-C7-C8", "value_degrees": 115.4}
{"angle": "C7-C8-C9", "value_degrees": 111.0}
{"angle": "C7-C8-C2", "value_degrees": 116.2}
{"angle": "C9-C8-C2", "value_degrees": 104.9}